Calculated enthalpies of homolysis (isolated molecules, 298.15 K, some bonds left out, ±0.019 eV):

CC=CNC(C)=O

| bond | radicals formed | enthalpy of homolysis (eV) |
| --- | --- | --- |
| C-C | methyl radical ([CH3]) + [CH]=CNC(C)=O | 4.432 |
| C-N | [CH]=CC + CC([NH])=O | 4.755 |
| C-N | CC=C[NH] + acetyl radical (C[C]=O) | 3.493 |
| C-C | CC=CN[C]=O + methyl radical ([CH3]) | 3.853 |
| C-H | [CH2]C=CNC(C)=O + hydrogen atom ([H]) | 3.668 |
| C-H | C[C]=CNC(C)=O + hydrogen atom ([H]) | 4.739 |
| C-H | CC=[C]NC(C)=O + hydrogen atom ([H]) | 4.785 |
| N-H | CC=C[N]C(C)=O + hydrogen atom ([H]) | 4.011 |
| C-H | [CH2]C(=O)NC=CC + hydrogen atom ([H]) | 4.246 |

CC=CN[N+](=O)[O-]

| bond | radicals formed | enthalpy of homolysis (eV) |
| --- | --- | --- |
| C-C | methyl radical ([CH3]) + [CH]=CN[N+](=O)[O-] | 4.477 |
| C-N | [CH]=CC + [NH][N+](=O)[O-] | 4.467 |
| C-H | [CH2]C=CN[N+](=O)[O-] + hydrogen atom ([H]) | 3.678 |
| C-H | C[C]=CN[N+](=O)[O-] + hydrogen atom ([H]) | 4.754 |
| C-H | CC=[C]N[N+](=O)[O-] + hydrogen atom ([H]) | 4.718 |
| N-H | CC=C[N][N+](=O)[O-] + hydrogen atom ([H]) | 3.715 |
| N-N | CC=C[NH] + O=[N+][O-] | 1.426 |

CC=CON=O

| bond | radicals formed | enthalpy of homolysis (eV) |
| --- | --- | --- |
| C-C | methyl radical ([CH3]) + [CH]=CON=O | 4.533 |
| C-O | [CH]=CC + [O]N=O | 3.141 |
| N-O | CC=C[O] + [N]=O | 0.675 |
| C-H | [CH2]C=CON=O + hydrogen atom ([H]) | 3.746 |
| C-H | C[C]=CON=O + hydrogen atom ([H]) | 4.818 |

CC=COS(C)(=O)=O

| bond | radicals formed | enthalpy of homolysis (eV) |
| --- | --- | --- |
| C-C | methyl radical ([CH3]) + [CH]=COS(C)(=O)=O | 4.582 |
| C-O | [CH]=CC + CS([O])(=O)=O | 4.315 |
| O-S | CC=C[O] + C[S](=O)=O | 2.357 |
| C-S | CC=CO[S](=O)=O + methyl radical ([CH3]) | 3.403 |
| C-H | [CH2]C=COS(C)(=O)=O + hydrogen atom ([H]) | 3.811 |
| C-H | C[C]=COS(C)(=O)=O + hydrogen atom ([H]) | 4.820 |
| C-H | CC=[C]OS(C)(=O)=O + hydrogen atom ([H]) | 4.908 |
| C-H | [CH2]S(=O)(=O)OC=CC + hydrogen atom ([H]) | 4.546 |